Calculated effects of one substituent (gas phase, 298.15 K, from a machine-learned potential, ±2 kJ/mol)

Bond dissociation enthalpy:

substituent,molecule,product,bond dissociation enthalpy (kJ/mol)
acetoxy,CC(=O)OCC(=O)CN,CC(=O)O[CH]C(=O)CN + [H],375.3
hydroxy,NCC(=O)CO,NCC(=O)[CH]O + [H],340.2
carboxy,NCC(=O)CC(=O)O,NCC(=O)[CH]C(=O)O + [H],385.9
nitrosooxy,NCC(=O)CON=O,NCC(=O)[CH]ON=O + [H],364.1
vinyl,C=CCC(=O)CN,C=C[CH]C(=O)CN + [H],336.8
isopropyl,CC(C)CC(=O)CN,CC(C)[CH]C(=O)CN + [H],386.3
methoxy,COCC(=O)CN,CO[CH]C(=O)CN + [H],355.2
methylsulfonyl,CS(=O)(=O)CC(=O)CN,CS(=O)(=O)[CH]C(=O)CN + [H],418.7
ethynyl,C#CCC(=O)CN,C#C[CH]C(=O)CN + [H],357.3
cyclopropyl,NCC(=O)CC1CC1,NCC(=O)[CH]C1CC1 + [H],367.1
methylthio,CSCC(=O)CN,CS[CH]C(=O)CN + [H],356.5
hydroxymethyl,NCC(=O)CCO,NCC(=O)[CH]CO + [H],393.4

Proton affinity:

substituent,molecule,product,proton affinity (kJ/mol)
2-thienyl,COP(=O)(O)OCc1cccs1,C[OH+]P(=O)(O)OCc1cccs1,787.0
formyl,COP(=O)(O)OCC=O,C[OH+]P(=O)(O)OCC=O,799.1
phenyl,COP(=O)(O)OCc1ccccc1,C[OH+]P(=O)(O)OCc1ccccc1,796.8
cyclopropyl,COP(=O)(O)OCC1CC1,C[OH+]P(=O)(O)OCC1CC1,783.9
hydroxymethyl,COP(=O)(O)OCCO,C[OH+]P(=O)(O)OCCO,810.7
cyclobutyl,COP(=O)(O)OCC1CCC1,C[OH+]P(=O)(O)OCC1CCC1,764.5
hydroxy,COP(=O)(O)OCO,C[OH+]P(=O)(O)OCO,763.5
propargyl,C#CCCOP(=O)(O)OC,C#CCCOP(=O)(O)[OH+]C,791.8
4-cyanophenyl,COP(=O)(O)OCc1ccc(C#N)cc1,C[OH+]P(=O)(O)OCc1ccc(C#N)cc1,758.3
phenoxy,COP(=O)(O)OCOc1ccccc1,C[OH+]P(=O)(O)OCOc1ccccc1,789.0
propynyl,CC#CCOP(=O)(O)OC,CC#CCOP(=O)(O)[OH+]C,788.8
isopropyl,COP(=O)(O)OCC(C)C,C[OH+]P(=O)(O)OCC(C)C,762.5

substituent,molecule,product,proton affinity (kJ/mol)
hydroxymethyl,O=C1CC(S)CCN1CO,OCN1CCC(S)CC1=[OH+],894.7
acetoxy,CC(=O)ON1CCC(S)CC1=O,CC(=O)ON1CCC(S)CC1=[OH+],895.8
acetamido,CC(=O)NN1CCC(S)CC1=O,CC(=O)NN1CCC(S)CC1=[OH+],908.9
mercapto,O=C1CC(S)CCN1S,[OH+]=C1CC(S)CCN1S,897.1
methoxycarbonyl,COC(=O)N1CCC(S)CC1=O,COC(=O)N1CCC(S)CC1=[OH+],926.5
carboxy,O=C(O)N1CCC(S)CC1=O,O=C(O)N1CCC(S)CC1=[OH+],843.6
formyl,O=CN1CCC(S)CC1=O,O=CN1CCC(S)CC1=[OH+],868.9
tert-butyl,CC(C)(C)N1CCC(S)CC1=O,CC(C)(C)N1CCC(S)CC1=[OH+],931.2
acetyl,CC(=O)N1CCC(S)CC1=O,CC(=O)N1CCC(S)CC1=[OH+],863.1
methoxy,CON1CCC(S)CC1=O,CON1CCC(S)CC1=[OH+],916.9
cyano,N#CN1CCC(S)CC1=O,N#CN1CCC(S)CC1=[OH+],831.6
hydroxy,O=C1CC(S)CCN1O,ON1CCC(S)CC1=[OH+],880.5